Bond dissociation enthalpies, computed (isolated molecules, 298.15 K, from a machine-learned potential, ±0.6 kcal/mol)

Clc1nc2ccc(Cc3ccccc3)cc2[nH]1:

| bond | radicals formed | bond dissociation enthalpy (kcal/mol) |
| --- | --- | --- |
| C-H | Clc1nc2[c]cc(Cc3ccccc3)cc2[nH]1 + [H] | 114.4 |
| C-H | Clc1nc2ccc(Cc3ccccc3)[c]c2[nH]1 + [H] | 113.8 |
| C-H | Clc1nc2c[c]c(Cc3ccccc3)cc2[nH]1 + [H] | 113.0 |
| C-H | Clc1nc2ccc(Cc3cc[c]cc3)cc2[nH]1 + [H] | 112.9 |
| C-H | Clc1nc2ccc(Cc3[c]cccc3)cc2[nH]1 + [H] | 112.5 |
| C-H | Clc1nc2ccc(Cc3c[c]ccc3)cc2[nH]1 + [H] | 112.5 |
| C-Cl | [Cl] + [c]1nc2ccc(Cc3ccccc3)cc2[nH]1 | 98.5 |
| N-H | ClC1=Nc2ccc(Cc3ccccc3)cc2[N]1 + [H] | 95.9 |
| C-C | Clc1nc2cc[c]cc2[nH]1 + [CH2]c1ccccc1 | 91.1 |
| C-C | [CH2]c1ccc2nc(Cl)[nH]c2c1 + [c]1ccccc1 | 90.2 |
| C-H | Clc1nc2ccc([CH]c3ccccc3)cc2[nH]1 + [H] | 82.6 |

Clc1nc2ccccc2[nH]1:

| bond | radicals formed | bond dissociation enthalpy (kcal/mol) |
| --- | --- | --- |
| C-H | Clc1nc2[c]cccc2[nH]1 + [H] | 114.8 |
| C-H | Clc1nc2ccc[c]c2[nH]1 + [H] | 113.8 |
| C-H | Clc1nc2cc[c]cc2[nH]1 + [H] | 113.2 |
| C-H | Clc1nc2c[c]ccc2[nH]1 + [H] | 113.2 |
| C-Cl | [Cl] + [c]1nc2ccccc2[nH]1 | 98.6 |
| N-H | ClC1=Nc2ccccc2[N]1 + [H] | 98.0 |

FC(F)(F)c1ccc2nc(C(F)(F)F)[nH]c2c1:

| bond | radicals formed | bond dissociation enthalpy (kcal/mol) |
| --- | --- | --- |
| C-F | [F] + F[C](F)c1ccc2nc(C(F)(F)F)[nH]c2c1 | 119.1 |
| C-F | F[C](F)c1nc2ccc(C(F)(F)F)cc2[nH]1 + [F] | 118.7 |
| C-H | FC(F)(F)c1c[c]c2nc(C(F)(F)F)[nH]c2c1 + [H] | 115.6 |
| C-H | FC(F)(F)c1[c]c2[nH]c(C(F)(F)F)nc2cc1 + [H] | 115.5 |
| C-H | FC(F)(F)c1[c]cc2nc(C(F)(F)F)[nH]c2c1 + [H] | 114.7 |
| C-C | F[C](F)F + FC(F)(F)c1nc2cc[c]cc2[nH]1 | 110.8 |
| C-C | FC(F)(F)c1ccc2n[c][nH]c2c1 + F[C](F)F | 110.0 |
| N-H | FC(F)(F)C1=Nc2ccc(C(F)(F)F)cc2[N]1 + [H] | 103.6 |

FC(F)(F)c1ccc2nc(S)[nH]c2c1:

| bond | radicals formed | bond dissociation enthalpy (kcal/mol) |
| --- | --- | --- |
| C-F | [F] + F[C](F)c1ccc2nc(S)[nH]c2c1 | 119.7 |
| C-H | FC(F)(F)c1c[c]c2nc(S)[nH]c2c1 + [H] | 115.3 |
| C-H | FC(F)(F)c1[c]c2[nH]c(S)nc2cc1 + [H] | 115.1 |
| C-H | FC(F)(F)c1[c]cc2nc(S)[nH]c2c1 + [H] | 114.4 |
| C-C | F[C](F)F + Sc1nc2cc[c]cc2[nH]1 | 111.5 |
| N-H | FC(F)(F)c1ccc2c(c1)[N]C(S)=N2 + [H] | 95.2 |
| C-S | FC(F)(F)c1ccc2n[c][nH]c2c1 + [SH] | 92.1 |
| S-H | FC(F)(F)c1ccc2nc([S])[nH]c2c1 + [H] | 80.3 |

FC(F)(F)c1nc2ccc(Br)cc2[nH]1:

| bond | radicals formed | bond dissociation enthalpy (kcal/mol) |
| --- | --- | --- |
| C-F | [F] + F[C](F)c1nc2ccc(Br)cc2[nH]1 | 126.8 |
| C-H | FC(F)(F)c1nc2[c]cc(Br)cc2[nH]1 + [H] | 115.2 |
| C-H | FC(F)(F)c1nc2ccc(Br)[c]c2[nH]1 + [H] | 115.1 |
| C-H | FC(F)(F)c1nc2c[c]c(Br)cc2[nH]1 + [H] | 114.5 |
| C-C | F[C](F)F + Brc1ccc2n[c][nH]c2c1 | 110.2 |
| N-H | FC(F)(F)C1=Nc2ccc(Br)cc2[N]1 + [H] | 103.0 |
| C-Br | FC(F)(F)c1nc2cc[c]cc2[nH]1 + [Br] | 81.9 |

FC(F)(F)c1nc2ccc(C3CC3)cc2[nH]1:

| bond | radicals formed | bond dissociation enthalpy (kcal/mol) |
| --- | --- | --- |
| C-F | [F] + F[C](F)c1nc2ccc(C3CC3)cc2[nH]1 | 119.0 |
| C-H | FC(F)(F)c1nc2[c]cc(C3CC3)cc2[nH]1 + [H] | 114.8 |
| C-H | FC(F)(F)c1nc2ccc(C3CC3)[c]c2[nH]1 + [H] | 113.7 |
| C-C | FC(F)(F)c1nc2cc[c]cc2[nH]1 + [CH]1CC1 | 113.1 |
| C-H | FC(F)(F)c1nc2c[c]c(C3CC3)cc2[nH]1 + [H] | 112.6 |
| C-C | F[C](F)F + [c]1nc2ccc(C3CC3)cc2[nH]1 | 110.7 |
| C-H | FC(F)(F)c1nc2ccc(C3[CH]C3)cc2[nH]1 + [H] | 108.8 |
| C-H | FC(F)(F)c1nc2ccc([C]3CC3)cc2[nH]1 + [H] | 97.1 |
| N-H | FC(F)(F)C1=Nc2ccc(C3CC3)cc2[N]1 + [H] | 97.0 |

FC(F)(F)c1nc2ccc(Cl)cc2[nH]1:

| bond | radicals formed | bond dissociation enthalpy (kcal/mol) |
| --- | --- | --- |
| C-F | [F] + F[C](F)c1nc2ccc(Cl)cc2[nH]1 | 118.7 |
| C-H | FC(F)(F)c1nc2ccc(Cl)[c]c2[nH]1 + [H] | 115.7 |
| C-H | FC(F)(F)c1nc2[c]cc(Cl)cc2[nH]1 + [H] | 115.2 |
| C-H | FC(F)(F)c1nc2c[c]c(Cl)cc2[nH]1 + [H] | 115.0 |
| C-C | F[C](F)F + Clc1ccc2n[c][nH]c2c1 | 110.2 |
| N-H | FC(F)(F)C1=Nc2ccc(Cl)cc2[N]1 + [H] | 99.6 |
| C-Cl | FC(F)(F)c1nc2cc[c]cc2[nH]1 + [Cl] | 96.7 |

FC(F)(F)c1nc2ccccc2[nH]1:

| bond | radicals formed | bond dissociation enthalpy (kcal/mol) |
| --- | --- | --- |
| C-F | [F] + F[C](F)c1nc2ccccc2[nH]1 | 118.9 |
| C-H | FC(F)(F)c1nc2[c]cccc2[nH]1 + [H] | 115.0 |
| C-H | FC(F)(F)c1nc2ccc[c]c2[nH]1 + [H] | 113.9 |
| C-H | FC(F)(F)c1nc2c[c]ccc2[nH]1 + [H] | 113.3 |
| C-H | FC(F)(F)c1nc2cc[c]cc2[nH]1 + [H] | 113.3 |
| C-C | F[C](F)F + [c]1nc2ccccc2[nH]1 | 110.4 |
| N-H | FC(F)(F)C1=Nc2ccccc2[N]1 + [H] | 100.5 |